Reaction thermochemistry, computed (isolated molecules, 298.15 K, ±0.02 eV)

reaction: type | ΔH (eV) | ΔG (eV)
- CC(=O)NCNCN + O ⇌ CC(=O)O + NCNCN: hydrolysis of the C(=O)-N bond | 0.278 | 0.231
- CC(=O)NCNCN + C ⇌ CC + NCNCNC=O: exchange of groups with methane | 0.380 | 0.373